# Bond strengths, calculated (gas phase, 298.15 K, some bonds left out, machine-learned potential, ±2 kJ/mol)

## CSc1cc(C2CC2)nc(OC(C)=O)n1

bond: radicals formed | bond dissociation enthalpy (kJ/mol)
C-S: [CH3] + CC(=O)Oc1nc([S])cc(C2CC2)n1 | 323.8
C-S: C[S] + CC(=O)Oc1n[c]cc(C2CC2)n1 | 361.6
C-C: CSc1c[c]nc(OC(C)=O)n1 + [CH]1CC1 | 475.1
C-O: CSc1cc(C2CC2)n[c]n1 + CC([O])=O | 421.7
C-O: CSc1cc(C2CC2)nc([O])n1 + C[C]=O | 354.8
C-C: CSc1cc(C2CC2)nc(O[C]=O)n1 + [CH3] | 387.1
C-H: [CH2]Sc1cc(C2CC2)nc(OC(C)=O)n1 + [H] | 398.8
C-H: CSc1[c]c(C2CC2)nc(OC(C)=O)n1 + [H] | 484.1
C-H: CSc1cc([C]2CC2)nc(OC(C)=O)n1 + [H] | 429.1
C-H: CSc1cc(C2[CH]C2)nc(OC(C)=O)n1 + [H] | 456.6
C-H: [CH2]C(=O)Oc1nc(SC)cc(C2CC2)n1 + [H] | 413.1

## CC(=O)CCSSCOC(F)(F)F

C-C: [CH3] + O=[C]CCSSCOC(F)(F)F | 359.7
C-C: C[C]=O + [CH2]CSSCOC(F)(F)F | 349.5
C-C: [CH2]C(C)=O + [CH2]SSCOC(F)(F)F | 337.0
C-S: [CH2]CC(C)=O + FC(F)(F)OCS[S] | 265.5
S-S: CC(=O)CC[S] + FC(F)(F)OC[S] | 280.5
C-S: CC(=O)CCS[S] + [CH2]OC(F)(F)F | 242.5
C-O: [CH2]SSCCC(C)=O + [O]C(F)(F)F | 382.4
C-F: CC(=O)CCSSCO[C](F)F + [F] | 536.0
C-H: [CH2]C(=O)CCSSCOC(F)(F)F + [H] | 402.7
C-H: CC(=O)[CH]CSSCOC(F)(F)F + [H] | 383.8
C-H: CC(=O)C[CH]SSCOC(F)(F)F + [H] | 396.8
C-H: CC(=O)CCSS[CH]OC(F)(F)F + [H] | 399.1